# Heats of reaction (calculated, isolated molecules, 298.15 K, machine-learned potential, ±3 kJ/mol)

reaction: ΔH (kJ/mol) | ΔG (kJ/mol) | log10 K
O=C(CF)OC(F)(F)F + methane, C = CCF + O=COC(F)(F)F: 14.7 | 7.6 | -1.3
O=C(CF)OC(F)(F)F + methane, C = CC(=O)OC(F)(F)F + fluoromethane, CF: -5.4 | -11.2 | 2.0
O=C(CF)OC(F)(F)F + chlorine, ClCl = O=C(OC(F)(F)F)C(F)Cl + hydrogen chloride, Cl: -106.8 | -103.2 | 18.1
O=C(CF)OC(F)(F)F + water, O = O=C(O)CF + OC(F)(F)F: -32.0 | -38.2 | 6.7